Reaction energies (calculated, isolated molecules, 298.15 K, from a machine-learned potential, ±0.6 kcal/mol)

| reaction | type | reaction enthalpy (kcal/mol) | ΔG (kcal/mol) |
| --- | --- | --- | --- |
| FCCC=S + chlorine (ClCl) = FCC(Cl)C=S + hydrogen chloride (Cl) | chlorination of a saturated carbon | -27.2 | -26.6 |
| FCCC=S + methane (C) = CCC=S + fluoromethane (CF) | exchange of groups with methane | 5.0 | 3.8 |
| FCCC=S + chlorine (ClCl) = FC(Cl)CC=S + hydrogen chloride (Cl) | chlorination of a saturated carbon | -30.3 | -29.7 |
| FCCC=S + methane (C) = C=S + CCCF | exchange of groups with methane | 6.8 | 5.9 |
| COCN1C=CC=CC1 + hydrogen bromide (Br) = COCN1CC=CC(Br)C1 | addition of hydrogen bromide to the C=C bond | -9.7 | 1.0 |
| COCN1C=CC=CC1 + hydrogen chloride (Cl) = COCN1C=CCC(Cl)C1 | addition of hydrogen chloride to the C=C bond | -12.5 | -2.0 |
| COCN1C=CC=CC1 + water (O) = COCN1C=CC(O)CC1 | addition of water to the C=C bond | -8.9 | 2.1 |
| COCN1C=CC=CC1 + water (O) = COCN1CC=CCC1O | addition of water to the C=C bond | -6.6 | 4.9 |
| COCN1C=CC=CC1 + chlorine (ClCl) = ClCOCN1C=CC=CC1 + hydrogen chloride (Cl) | chlorination of a saturated carbon | -31.9 | -31.6 |
| COCN1C=CC=CC1 + chlorine (ClCl) = COCN1C=CC=CC1Cl + hydrogen chloride (Cl) | chlorination of a saturated carbon | -38.5 | -38.3 |
| COCN1C=CC=CC1 + ethylene (C=C) = COCN1CC2C=CC1CC2 | Diels-Alder reaction with ethylene | -26.3 | -12.6 |
| COCN1C=CC=CC1 + hydrogen bromide (Br) = COCN1C=CC(Br)CC1 | addition of hydrogen bromide to the C=C bond | -16.4 | -5.7 |
| O=C=C(F)CCF + methane (C) = CC(F)=C=O + CCF | exchange of groups with methane | 1.3 | -0.6 |
| O=C=C(F)CCF + methane (C) = CCCF + O=C=CF | exchange of groups with methane | 5.9 | 4.2 |
| O=C=C(F)CCF + chlorine (ClCl) = O=C=C(F)CC(F)Cl + hydrogen chloride (Cl) | chlorination of a saturated carbon | -30.6 | -30.0 |
| O=C=C(F)CCF + chlorine (ClCl) = O=C=C(F)C(Cl)CF + hydrogen chloride (Cl) | chlorination of a saturated carbon | -27.4 | -26.7 |
| CC=CC(=O)CCC + bromine (BrBr) = CCCC(=O)C(Br)C(C)Br | addition of bromine to the C=C bond | -26.0 | -14.1 |
| CC=CC(=O)CCC + methylamine (CN) = CC=CC(CCC)=NC + water (O) | imine formation with methylamine | -0.2 | 1.3 |
| CC=CC(=O)CCC + hydroxylamine (NO) = CC=CC(CCC)=NO + water (O) | oxime formation | -11.6 | -9.7 |
| CC=CC(=O)CCC + hydrogen cyanide (C#N) = CC=CC(O)(C#N)CCC | addition of hydrogen cyanide to the carbonyl group | -9.1 | 2.2 |
| CC=CC(=O)CCC + methanol (CO) = CC=CC(O)(CCC)OC | addition of methanol to the carbonyl group | -5.8 | 7.3 |
| CC=CC(=O)CCC + chlorine (ClCl) = CC=CC(=O)CCCCl + hydrogen chloride (Cl) | chlorination of a saturated carbon | -29.9 | -28.7 |
| CC=CC(=O)CCC + water (O) = CCCC(=O)C(O)CC | addition of water to the C=C bond | -9.7 | 2.0 |
| CC=CC(=O)CCC + hydrogen bromide (Br) = CCCC(=O)C(Br)CC | addition of hydrogen bromide to the C=C bond | -13.9 | -2.5 |
| N#CCC(O)Cl + methane (C) = hydrogen cyanide (C#N) + CCC(O)Cl | exchange of groups with methane | 6.2 | 6.0 |
| N#CCC(O)Cl + chlorine (ClCl) = N#CCC(O)(Cl)Cl + hydrogen chloride (Cl) | chlorination of a saturated carbon | -27.6 | -26.7 |
| N#CCC(O)Cl = N#CCC(=O)Cl + hydrogen ([H][H]) | loss of hydrogen from the alcohol | 14.6 | 5.7 |
| N#CCC(O)Cl = N#CC=CCl + water (O) | loss of water | 13.2 | 2.1 |
| N#CCC(O)Cl + chlorine (ClCl) = N#CC(Cl)C(O)Cl + hydrogen chloride (Cl) | chlorination of a saturated carbon | -22.2 | -21.4 |
| N#CCC(O)Cl + water (O) = NC(=O)CC(O)Cl | addition of water to the C≡N bond | -22.8 | -10.8 |
| N#CCC(O)Cl = N#CC=CO + hydrogen chloride (Cl) | loss of hydrogen chloride | 9.2 | -1.1 |
| N#CCC(O)Cl + methane (C) = CCC#N + OCCl | exchange of groups with methane | 4.5 | 2.4 |
| CC(C)CO[N+](=O)[O-] + chlorine (ClCl) = CC(CCl)CO[N+](=O)[O-] + hydrogen chloride (Cl) | chlorination of a saturated carbon | -28.3 | -27.3 |
| CC(C)CO[N+](=O)[O-] + methane (C) = propane (CCC) + ethyl nitrate (CCO[N+](=O)[O-]) | exchange of groups with methane | 4.3 | 2.6 |
| CC(C)CO[N+](=O)[O-] + methane (C) = ethane (CC) + CCCO[N+](=O)[O-] | exchange of groups with methane | 4.4 | 3.4 |
| CC(C)CO[N+](=O)[O-] + chlorine (ClCl) = CC(C)C(Cl)O[N+](=O)[O-] + hydrogen chloride (Cl) | chlorination of a saturated carbon | -29.7 | -28.8 |
| CC(C)CO[N+](=O)[O-] + water (O) = CC(C)CO + nitric acid (O[N+](=O)[O-]) | hydrolysis of the nitrate | 6.7 | 5.3 |
| C#CC(C)CCC=O + hydrogen ([H][H]) = C#CC(C)CCCO | hydrogenation of the C=O bond | -15.8 | -7.1 |
| C#CC(C)CCC=O + hydrogen cyanide (C#N) = C#CC(C)CCC(O)C#N | addition of hydrogen cyanide to the carbonyl group | -12.2 | -1.2 |
| C#CC(C)CCC=O + methylamine (CN) = C#CC(C)CCC=NC + water (O) | imine formation with methylamine | -3.7 | -2.8 |
| C#CC(C)CCC=O + water (O) = C#CC(C)CCC(O)O | hydration of the carbonyl group | -6.4 | 4.8 |
| C#CC(C)CCC=O + chlorine (ClCl) = C#CC(C)(Cl)CCC=O + hydrogen chloride (Cl) | chlorination of a saturated carbon | -29.0 | -28.3 |
| C#CC(C)CCC=O + hydrogen peroxide (OO) = C#CC(C)CCC(=O)O + water (O) | oxidation of the C(=O)-H group with hydrogen peroxide | -88.8 | -87.4 |
| C#CC(C)CCC=O + chlorine (ClCl) = C#CC(C)CC(Cl)C=O + hydrogen chloride (Cl) | chlorination of a saturated carbon | -28.1 | -27.7 |
| C#CC(C)CCC=O + methanol (CO) = C#CC(C)CCC(O)OC | addition of methanol to the carbonyl group | -11.1 | 1.4 |
| C=CCOC(=O)CC=O + hydrogen cyanide (C#N) = C=CCOC(=O)CC(O)C#N | addition of hydrogen cyanide to the carbonyl group | -16.3 | -4.1 |
| C=CCOC(=O)CC=O + water (O) = allyl alcohol (C=CCO) + O=CCC(=O)O | hydrolysis of the C(=O)-O bond | 4.1 | 2.5 |
| C=CCOC(=O)CC=O + hydrogen ([H][H]) = CCCOC(=O)CC=O | hydrogenation of the C=C bond | -31.8 | -22.7 |
| C=CCOC(=O)CC=O + hydrogen bromide (Br) = O=CCC(=O)OCCCBr | addition of hydrogen bromide to the C=C bond | -19.6 | -7.9 |
| C=CCOC(=O)CC=O + hydroxylamine (NO) = C=CCOC(=O)CC=NO + water (O) | oxime formation | -13.8 | -12.1 |
| C=CCOC(=O)CC=O + hydrogen ([H][H]) = C=CCOC(=O)CCO | hydrogenation of the C=O bond | -21.2 | -11.9 |
| C=CCOC(=O)CC=O + chlorine (ClCl) = C=CC(Cl)OC(=O)CC=O + hydrogen chloride (Cl) | chlorination of a saturated carbon | -29.1 | -28.2 |
| C=CCOC(=O)CC=O + hydrogen chloride (Cl) = O=CCC(=O)OCCCCl | addition of hydrogen chloride to the C=C bond | -17.4 | -5.9 |